# Bonds broken and formed (calculated, isolated molecules, 298.15 K, bond dissociation enthalpies in kcal/mol, machine-learned potential, ±0.7 kcal/mol)

CCOc1cc(C#N)[nH]c1F + C (methane) → COc1cc(C#N)[nH]c1F + CC (ethane)
Broken: O-C in CCOc1cc(C#N)[nH]c1F 61.2, C-H in C (methane) 104.7
Formed: O-C in COc1cc(C#N)[nH]c1F 58.7, C-H in CC (ethane) 101.0
ΔH = 165.9 - 159.7 = 6.2 kcal/mol

CCOc1cc(C(C)(C)C)c(N=Cc2ccccc2)nc1SC + CCl (chloromethane) → C (methane) + CCOc1cc(C(C)(C)C)c(N=Cc2ccccc2Cl)nc1SC
Broken: H-C in CCOc1cc(C(C)(C)C)c(N=Cc2ccccc2)nc1SC 113.0, C-Cl in CCl (chloromethane) 83.6
Formed: H-C in C (methane) 104.7, C-Cl in CCOc1cc(C(C)(C)C)c(N=Cc2ccccc2Cl)nc1SC 96.3
ΔH = 196.6 - 201.0 = -4.4 kcal/mol